**Tautomeric equilibria, calculated (isolated molecules, 298.15 K, machine-learned potential, ±0.5 kcal/mol)**

| tautomer A | tautomer B | ΔH (A to B) (kcal/mol) | ΔG (A to B) (kcal/mol) |
| --- | --- | --- | --- |
| O=C1CC(C2CC2)CCN1Br | OC1=CC(C2CC2)CCN1Br | 20.0 | 20.2 |
| O=C1CC(C2CC2)CCN1C1CC1 | OC1=CC(C2CC2)CCN1C1CC1 | 22.4 | 22.7 |
| O=C1CC(C2CC2)CCN1CO | OCN1CCC(C2CC2)C=C1O | 23.8 | 23.8 |
| O=C1CC(C2CC2)CCN1Cl | OC1=CC(C2CC2)CCN1Cl | 18.0 | 18.3 |